Computed positions (Å), a relaxed molecule. Atoms in the order of the SMILES, hydrogens last

atom x y z
C1 2.00 -1.42 0.00
Si2 0.81 -0.58 1.17
C3 0.37 -1.72 2.58
C4 1.55 0.99 1.84
C5 -0.81 -0.19 0.25
O6 -1.59 0.76 0.99
C7 -0.62 0.28 -1.18
O8 0.18 1.46 -1.11
C9 -1.94 0.57 -1.87
C10 -1.80 1.14 -3.25
O11 -0.76 1.50 -3.74
H12 2.91 -1.73 0.53
H13 2.30 -0.75 -0.80
H14 1.56 -2.32 -0.44
H15 0.00 -2.68 2.22
H16 -0.41 -1.27 3.20
H17 1.24 -1.91 3.22
H18 2.46 0.77 2.41
H19 0.86 1.50 2.53
H20 1.81 1.68 1.04
H21 -1.41 -1.10 0.22
H22 -1.09 1.58 0.99
H23 -0.09 -0.50 -1.74
H24 0.29 1.77 -2.02
H25 -2.55 -0.33 -1.94
H26 -2.53 1.28 -1.27
H27 -2.74 1.22 -3.83

Bonds of each atom but hydrogen, with their lengths:
C1: Si2 1.87, H12 1.10, H13 1.09, H14 1.09
Si2: C1 1.87, C3 1.87, C4 1.86, C5 1.90
C3: Si2 1.87, H15 1.09, H16 1.09, H17 1.10
C4: Si2 1.86, H18 1.10, H19 1.10, H20 1.09
C5: Si2 1.90, O6 1.43, C7 1.52, H21 1.09
O6: C5 1.43, H22 0.96
C7: C5 1.52, O8 1.43, C9 1.52, H23 1.10
O8: C7 1.43, H24 0.97
C9: C7 1.52, C10 1.50, H25 1.09, H26 1.10
C10: C9 1.50, O11 1.20, H27 1.11
O11: C10 1.20

Double bond: C10=O11

SMILES: C[Si](C)(C)[C@@H](O)[C@H](O)CC=O